**Heats of reaction (computed, isolated molecules, 298.15 K, ±0.03 eV)**

{"reaction": "NCC1CCN(F)C1 + ClCl ⇌ NCC1(Cl)CCN(F)C1 + Cl", "type": "chlorination of a saturated carbon", "reaction_enthalpy_ev": -1.421, "gibbs_energy_of_reaction_ev": -1.377}
{"reaction": "NCC1CCN(F)C1 + ClCl ⇌ NCC1CCN(F)C1Cl + Cl", "type": "chlorination of a saturated carbon", "reaction_enthalpy_ev": -1.304, "gibbs_energy_of_reaction_ev": -1.275}
{"reaction": "NCC1CCN(F)C1 + C ⇌ CC1CCN(F)C1 + CN", "type": "exchange of groups with methane", "reaction_enthalpy_ev": 0.221, "gibbs_energy_of_reaction_ev": 0.129}
{"reaction": "C1=C(c2cccs2)CCC1 + ClCl ⇌ Clc1csc(C2=CCCC2)c1 + Cl", "type": "chlorination of the aromatic ring", "reaction_enthalpy_ev": -1.207, "gibbs_energy_of_reaction_ev": -1.188}
{"reaction": "C1=C(c2cccs2)CCC1 + Cl ⇌ ClC1(c2cccs2)CCCC1", "type": "addition of hydrogen chloride to the C=C bond", "reaction_enthalpy_ev": -0.411, "gibbs_energy_of_reaction_ev": 0.072}
{"reaction": "C1=C(c2cccs2)CCC1 + O ⇌ OC1CCCC1c1cccs1", "type": "addition of water to the C=C bond", "reaction_enthalpy_ev": -0.218, "gibbs_energy_of_reaction_ev": 0.271}
{"reaction": "C1=C(c2cccs2)CCC1 + ClCl ⇌ ClC1CC=C(c2cccs2)C1 + Cl", "type": "chlorination of a saturated carbon", "reaction_enthalpy_ev": -1.331, "gibbs_energy_of_reaction_ev": -1.299}
{"reaction": "C1=C(c2cccs2)CCC1 + Cl ⇌ ClC1CCCC1c1cccs1", "type": "addition of hydrogen chloride to the C=C bond", "reaction_enthalpy_ev": -0.399, "gibbs_energy_of_reaction_ev": 0.085}
{"reaction": "C1=C(c2cccs2)CCC1 + O ⇌ OC1(c2cccs2)CCCC1", "type": "addition of water to the C=C bond", "reaction_enthalpy_ev": -0.237, "gibbs_energy_of_reaction_ev": 0.260}
{"reaction": "C1=C(c2cccs2)CCC1 + O[N+](=O)[O-] ⇌ O=[N+]([O-])c1ccsc1C1=CCCC1 + O", "type": "nitration of the aromatic ring with nitric acid", "reaction_enthalpy_ev": -1.140, "gibbs_energy_of_reaction_ev": -1.069}
{"reaction": "C1=C(c2cccs2)CCC1 + ClCl ⇌ Clc1ccsc1C1=CCCC1 + Cl", "type": "chlorination of the aromatic ring", "reaction_enthalpy_ev": -1.156, "gibbs_energy_of_reaction_ev": -1.125}
{"reaction": "CS(=O)C=C=COC(F)(F)F + Cl ⇌ CS(=O)C=CC(Cl)OC(F)(F)F", "type": "addition of hydrogen chloride to the C=C bond", "reaction_enthalpy_ev": -1.274, "gibbs_energy_of_reaction_ev": -0.789}
{"reaction": "CS(=O)C=C=COC(F)(F)F + Br ⇌ CS(=O)CC(Br)=COC(F)(F)F", "type": "addition of hydrogen bromide to the C=C bond", "reaction_enthalpy_ev": -1.399, "gibbs_energy_of_reaction_ev": -0.911}
{"reaction": "CS(=O)C=C=COC(F)(F)F + C=CC=C ⇌ CS(=O)C=C1CC=CCC1OC(F)(F)F", "type": "Diels-Alder reaction with 1,3-butadiene", "reaction_enthalpy_ev": -2.530, "gibbs_energy_of_reaction_ev": -1.870}
{"reaction": "CS(=O)C=C=COC(F)(F)F + O ⇌ CS(=O)C(O)C=COC(F)(F)F", "type": "addition of water to the C=C bond", "reaction_enthalpy_ev": -1.327, "gibbs_energy_of_reaction_ev": -0.811}
{"reaction": "CS(=O)C=C=COC(F)(F)F + BrBr ⇌ CS(=O)C(Br)C(Br)=COC(F)(F)F", "type": "addition of bromine to the C=C bond", "reaction_enthalpy_ev": -1.697, "gibbs_energy_of_reaction_ev": -1.180}
{"reaction": "CS(=O)C=C=COC(F)(F)F + O ⇌ CS(=O)C=C(O)COC(F)(F)F", "type": "addition of water to the C=C bond", "reaction_enthalpy_ev": -1.636, "gibbs_energy_of_reaction_ev": -1.111}
{"reaction": "CS(=O)C=C=COC(F)(F)F + ClCl ⇌ O=S(C=C=COC(F)(F)F)CCl + Cl", "type": "chlorination of a saturated carbon", "reaction_enthalpy_ev": -1.032, "gibbs_energy_of_reaction_ev": -1.001}
{"reaction": "CS(=O)C=C=COC(F)(F)F + Br ⇌ CS(=O)C=C(Br)COC(F)(F)F", "type": "addition of hydrogen bromide to the C=C bond", "reaction_enthalpy_ev": -1.250, "gibbs_energy_of_reaction_ev": -0.779}
{"reaction": "O=C(O)CCC(O)F + ClCl ⇌ O=C(O)CC(Cl)C(O)F + Cl", "type": "chlorination of a saturated carbon", "reaction_enthalpy_ev": -1.178, "gibbs_energy_of_reaction_ev": -1.168}
{"reaction": "O=C(O)CCC(O)F + CN ⇌ CNC(=O)CCC(O)F + O", "type": "condensation of the acid with methylamine", "reaction_enthalpy_ev": -0.309, "gibbs_energy_of_reaction_ev": -0.287}
{"reaction": "O=C(O)CCC(O)F ⇌ CCC(O)F + O=C=O", "type": "loss of carbon dioxide", "reaction_enthalpy_ev": -0.222, "gibbs_energy_of_reaction_ev": -0.713}
{"reaction": "O=C(O)CCC(O)F + ClCl ⇌ O=C(O)C(Cl)CC(O)F + Cl", "type": "chlorination of a saturated carbon", "reaction_enthalpy_ev": -1.021, "gibbs_energy_of_reaction_ev": -1.029}
{"reaction": "O=C(O)CCC(O)F ⇌ O=C(O)CCC(=O)F + [H][H]", "type": "loss of hydrogen from the alcohol", "reaction_enthalpy_ev": 0.410, "gibbs_energy_of_reaction_ev": -0.003}
{"reaction": "O=C(O)CCC(O)F ⇌ O=C(O)CC=CF + O", "type": "loss of water", "reaction_enthalpy_ev": 0.945, "gibbs_energy_of_reaction_ev": 0.408}
{"reaction": "O=C(O)CCC(O)F + C ⇌ CC(O)F + CCC(=O)O", "type": "exchange of groups with methane", "reaction_enthalpy_ev": 0.157, "gibbs_energy_of_reaction_ev": 0.021}
{"reaction": "O=C(O)CCC(O)F + C ⇌ CCCC(=O)O + OCF", "type": "exchange of groups with methane", "reaction_enthalpy_ev": 0.451, "gibbs_energy_of_reaction_ev": 0.325}